Calculated isomers of C9H10N2O2 (gas phase, 298.15 K, machine-learned potential, ±1 kJ/mol)

| isomer | relative enthalpy (kJ/mol) |
| --- | --- |
| C=C/C=C(\CC#N)C(=O)NC(C)=O | 0.0 |
| C=C/C=C(/CC#N)C(=O)NC(C)=O | 1.3 |